Calculated reaction enthalpies from bond strengths (gas phase, 298.15 K, bond dissociation enthalpies in kcal/mol, machine-learned potential, ±0.5 kcal/mol):

COCC1CC1OC + CCl → C + COCC1(Cl)CC1OC
Broken: H-C in COCC1CC1OC 107.0, C-Cl in CCl 83.6
Formed: H-C in C 104.7, C-Cl in COCC1(Cl)CC1OC 91.1
ΔH = 190.6 - 195.8 = -5.2 kcal/mol